## Computed conformers (isolated molecules, atoms numbered as in the SMILES, hydrogens last, ±0.004 eV)

### C=C[C@@H](C[C@H](C=C)C(N)=O)OC(C)=O

| conformer | shape | energy above the lowest (eV) |
| --- | --- | --- |
| 1 | C1-C2-C3-C4 116°; C2-C3-C4-C5 -169°; C3-C4-C5-C6 -164°; C4-C5-C6-C7 -114°; C4-C5-C8-N9 -118°; hydrogen bond N9-H···O14 2.11 Å | 0.000 |
| 2 | C1-C2-C3-C4 115°; C2-C3-C4-C5 -70°; C3-C4-C5-C6 -64°; C4-C5-C6-C7 127°; C4-C5-C8-N9 155° | 0.009 |
| 3 | C1-C2-C3-C4 103°; C2-C3-C4-C5 56°; C3-C4-C5-C6 -172°; C4-C5-C6-C7 117°; C4-C5-C8-N9 -134° | 0.042 |
| 4 | C1-C2-C3-C4 6°; C2-C3-C4-C5 173°; C3-C4-C5-C6 175°; C4-C5-C6-C7 -6°; C4-C5-C8-N9 77° | 0.086 |
| 5 | C1-C2-C3-C4 -115°; C2-C3-C4-C5 69°; C3-C4-C5-C6 -166°; C4-C5-C6-C7 124°; C4-C5-C8-N9 51° | 0.093 |

### C=C[C@H](C[C@H](C=C)C(N)=O)OC(C)=O

| conformer | shape | energy above the lowest (eV) |
| --- | --- | --- |
| 1 | C1-C2-C3-C4 -107°; C2-C3-C4-C5 73°; C3-C4-C5-C6 178°; C4-C5-C6-C7 121°; C4-C5-C8-N9 36°; hydrogen bond N9-H···O14 2.13 Å | 0.000 |
| 2 | C1-C2-C3-C4 -127°; C2-C3-C4-C5 -179°; C3-C4-C5-C6 -59°; C4-C5-C6-C7 117°; C4-C5-C8-N9 -141° | 0.041 |
| 3 | C1-C2-C3-C4 118°; C2-C3-C4-C5 164°; C3-C4-C5-C6 64°; C4-C5-C6-C7 104°; C4-C5-C8-N9 94°; hydrogen bond N9-H···O14 2.06 Å | 0.082 |
| 4 | C1-C2-C3-C4 -112°; C2-C3-C4-C5 46°; C3-C4-C5-C6 -178°; C4-C5-C6-C7 117°; C4-C5-C8-N9 -177° | 0.096 |
| 5 | C1-C2-C3-C4 119°; C2-C3-C4-C5 178°; C3-C4-C5-C6 -167°; C4-C5-C6-C7 123°; C4-C5-C8-N9 60° | 0.112 |

### C=C[C@@H](CCl)N/C=C/C1CCC1

| conformer | shape | energy above the lowest (eV) |
| --- | --- | --- |
| 1 | C1-C2-C3-C4 97°; C2-C3-C4-Cl5 -179°; C2-C3-N6-C7 77°; C3-N6-C7-C8 -14°; C7-C8-C9-C10 126° | 0.000 |
| 2 | C1-C2-C3-C4 110°; C2-C3-C4-Cl5 -178°; C2-C3-N6-C7 64°; C3-N6-C7-C8 142°; C7-C8-C9-C10 130° | 0.019 |
| 3 | C1-C2-C3-C4 107°; C2-C3-C4-Cl5 62°; C2-C3-N6-C7 169°; C3-N6-C7-C8 -18°; C7-C8-C9-C10 126° | 0.052 |
| 4 | C1-C2-C3-C4 120°; C2-C3-C4-Cl5 64°; C2-C3-N6-C7 62°; C3-N6-C7-C8 -145°; C7-C8-C9-C10 127° | 0.108 |

### c1coc(OCc2ccc3ccnnc3c2)c1

| conformer | shape | energy above the lowest (eV) |
| --- | --- | --- |
| 1 | O3-C4-O5-C6 179°; C4-O5-C6-C7 72°; O5-C6-C7-C8 40° | 0.000 |
| 2 | O3-C4-O5-C6 177°; C4-O5-C6-C7 -176°; O5-C6-C7-C8 50° | 0.019 |
| 3 | O3-C4-O5-C6 -174°; C4-O5-C6-C7 -75°; O5-C6-C7-C8 157° | 0.046 |
| 4 | O3-C4-O5-C6 179°; C4-O5-C6-C7 73°; O5-C6-C7-C8 -151° | 0.048 |

### N#CCC(=O)NCCl

| conformer | shape | energy above the lowest (eV) |
| --- | --- | --- |
| 1 | C2-C3-C4-O5 -179°; C3-C4-N6-C7 174°; C4-N6-C7-Cl8 -90° | 0.000 |
| 2 | C2-C3-C4-O5 118°; C3-C4-N6-C7 -14°; C4-N6-C7-Cl8 -73° | 0.130 |
| 3 | C2-C3-C4-O5 -2°; C3-C4-N6-C7 15°; C4-N6-C7-Cl8 73° | 0.207 |
| 4 | C2-C3-C4-O5 116°; C3-C4-N6-C7 17°; C4-N6-C7-Cl8 94° | 0.242 |

### OB(O)/C(=C/c1cccs1)C1CC1

| conformer | shape | energy above the lowest (eV) |
| --- | --- | --- |
| 1 | H14-O1-B2-O3 0°; O1-B2-O3-H15 179°; O1-B2-C4-C5 12°; C4-C5-C6-C7 -179°; B2-C4-C11-C12 45° | 0.000 |
| 2 | H14-O1-B2-O3 0°; O1-B2-O3-H15 178°; O1-B2-C4-C5 3°; C4-C5-C6-C7 -19°; B2-C4-C11-C12 54° | 0.040 |